Computed geometry (gas phase, Å, at the energy minimum)

C=C(C)C[C@@H](CC=O)OC, C8H14O2:

24
C=C(C)C[C@@H](CC=O)OC
C 1.888 -0.823 1.557
C 1.220 0.145 0.924
C 0.772 1.390 1.631
C 0.892 0.023 -0.539
C -0.598 -0.180 -0.852
C -1.231 -1.275 -0.018
C -0.689 -2.652 -0.262
O 0.100 -2.941 -1.130
O -1.387 0.977 -0.610
C -1.210 1.991 -1.573
H 2.215 -1.712 1.034
H 2.133 -0.742 2.607
H -0.313 1.491 1.590
H 1.092 1.389 2.671
H 1.186 2.274 1.142
H 1.426 -0.826 -0.963
H 1.235 0.915 -1.068
H -0.678 -0.447 -1.912
H -2.306 -1.310 -0.221
H -1.132 -1.056 1.048
H -1.081 -3.433 0.413
H -1.951 2.758 -1.365
H -1.368 1.603 -2.583
H -0.216 2.442 -1.522

Rotational constants (GHz): 1.417, 1.169, 0.758

C=C(C)C[C@@H](CC=O)c1ccc(F)cc1, C13H15FO:

30
C=C(C)C[C@@H](CC=O)c1ccc(F)cc1
C -2.929 2.109 0.661
C -1.596 2.064 0.593
C -0.731 2.926 1.465
C -0.887 1.146 -0.365
C -0.019 0.086 0.334
C -0.881 -0.860 1.165
C -0.113 -1.642 2.192
O 1.029 -1.413 2.511
C 0.835 -0.679 -0.652
C 2.210 -0.790 -0.456
C 3.013 -1.495 -1.348
C 2.416 -2.091 -2.441
F 3.181 -2.774 -3.310
C 1.055 -2.010 -2.672
C 0.271 -1.300 -1.768
H -3.544 1.485 0.027
H -3.435 2.779 1.342
H -0.018 3.490 0.861
H -0.149 2.325 2.165
H -1.330 3.629 2.041
H -0.237 1.738 -1.015
H -1.623 0.656 -1.006
H 0.663 0.593 1.018
H -1.652 -0.303 1.711
H -1.423 -1.566 0.528
H -0.673 -2.458 2.685
H 2.656 -0.336 0.418
H 4.078 -1.588 -1.199
H 0.628 -2.490 -3.539
H -0.794 -1.233 -1.946

Rotational constants (GHz): 1.021, 0.320, 0.283

C=C(C)C[C@@H](CC=O)c1ccc(OC)cc1, C14H18O2:

34
C=C(C)C[C@@H](CC=O)c1ccc(OC)cc1
C -1.968 2.258 -1.213
C -1.232 1.399 -1.921
C -1.856 0.341 -2.781
C 0.269 1.446 -1.892
C 0.927 0.132 -1.440
C 2.444 0.296 -1.427
C 3.204 -1.001 -1.368
O 2.712 -2.089 -1.541
C 0.415 -0.335 -0.096
C -0.101 -1.622 0.067
C -0.581 -2.055 1.292
C -0.549 -1.203 2.396
O -1.041 -1.714 3.557
C -0.998 -0.875 4.693
C -0.032 0.082 2.258
C 0.442 0.499 1.016
H -3.049 2.229 -1.244
H -1.507 3.008 -0.585
H -2.937 0.452 -2.818
H -1.466 0.389 -3.800
H -1.630 -0.655 -2.397
H 0.639 1.674 -2.897
H 0.593 2.263 -1.243
H 0.692 -0.645 -2.169
H 2.768 0.920 -0.588
H 2.789 0.812 -2.331
H 4.289 -0.905 -1.177
H -0.110 -2.299 -0.776
H -0.979 -3.052 1.418
H -1.417 -1.454 5.509
H 0.028 -0.593 4.936
H -1.594 0.027 4.543
H 0.004 0.763 3.095
H 0.830 1.507 0.926

Rotational constants (GHz): 0.647, 0.364, 0.279

C=C(C)C[C@@H](N)CC=O, C7H13NO:

22
C=C(C)C[C@@H](N)CC=O
C -0.937 -1.920 -0.067
C -0.109 -1.336 -0.937
C 0.009 -1.826 -2.350
C 0.797 -0.181 -0.605
C 0.549 0.555 0.703
N 1.651 1.495 0.918
C -0.745 1.350 0.641
C -1.137 1.992 1.938
O -0.507 1.904 2.966
H -1.541 -2.766 -0.367
H -1.033 -1.588 0.957
H -0.616 -2.699 -2.524
H 1.043 -2.087 -2.581
H -0.284 -1.043 -3.051
H 1.826 -0.559 -0.601
H 0.763 0.548 -1.421
H 0.470 -0.171 1.519
H 2.533 0.999 0.886
H 1.573 1.886 1.848
H -0.647 2.147 -0.103
H -1.583 0.726 0.319
H -2.075 2.576 1.914

Rotational constants (GHz): 3.094, 0.849, 0.744

C=C[C@@H](C)CC=O, C6H10O:

17
C=C[C@@H](C)CC=O
C -2.347 -0.856 0.702
C -1.035 -0.986 0.519
C -0.100 0.145 0.212
C 0.971 0.264 1.296
C 0.536 -0.061 -1.160
C 1.253 1.141 -1.707
O 1.254 2.235 -1.196
H -2.974 -1.707 0.925
H -2.827 0.112 0.635
H -0.583 -1.972 0.597
H -0.674 1.073 0.181
H 1.653 1.084 1.080
H 1.548 -0.660 1.362
H 0.513 0.443 2.267
H 1.243 -0.898 -1.147
H -0.221 -0.330 -1.905
H 1.790 0.973 -2.659

Rotational constants (GHz): 4.951, 1.496, 1.354

C=C[C@@H](CC=O)CC(F)F, C7H10F2O:

20
C=C[C@@H](CC=O)CC(F)F
C -0.617 -0.052 2.417
C 0.131 -0.241 1.330
C -0.115 0.456 0.021
C 1.051 1.369 -0.362
C 2.385 0.714 -0.585
O 2.609 -0.469 -0.497
C -0.429 -0.540 -1.100
C -1.719 -1.272 -0.861
F -2.760 -0.389 -0.820
F -1.968 -2.121 -1.894
H -0.408 -0.573 3.340
H -1.460 0.628 2.408
H 0.965 -0.932 1.359
H -0.988 1.100 0.146
H 1.202 2.131 0.409
H 0.818 1.924 -1.277
H 3.199 1.413 -0.850
H 0.369 -1.276 -1.191
H -0.524 -0.021 -2.056
H -1.742 -1.847 0.062

Rotational constants (GHz): 1.741, 0.820, 0.673